Calculated electron affinities of radicals (isolated molecules, 298.15 K, ±0.5 kcal/mol)

radical: anion | electron affinity (kcal/mol)
COC1CC1C[NH]: COC1CC1C[NH-] | 20.6
[CH2]C(=O)C1CC1OC: [CH2-]C(=O)C1CC1OC | 44.7
[CH2]C(=O)OC1CC1OC: [CH2-]C(=O)OC1CC1OC | 45.1
COC(=O)[C]1CC1OC: COC(=O)[C-]1CC1OC | 45.8
COC1C[C]1C(C)=O: COC1C[C-]1C(C)=O | 46.3
COC(=O)[C]1CC1CCl: COC(=O)[C-]1CC1CCl | 47.9
COC(=O)[C]1CC1S: COC(=O)[C-]1CC1S | 48.0
COC(=O)[C]1CC1c1ccc(F)cc1: COC(=O)[C-]1CC1c1ccc(F)cc1 | 48.3
COC(=O)C1CC1[S]: COC(=O)C1CC1[S-] | 53.1